Computed positions (Å), relaxed molecules. Atoms in no particular order

{"atoms": ["C", "C", "C", "H", "H", "H", "C", "H", "C", "H", "C", "C", "H", "O", "H", "H", "H", "N", "H", "H"],
 "positions": [[0.502, -0.186, -0.217], [0.353, -1.602, -0.629], [-0.663, 0.488, 0.482], [-0.885, -3.3, -0.765], [-1.66, -1.825, 0.016], [-1.474, 0.633, -0.236], [-0.304, 1.805, 1.098], [-1.046, -0.169, 1.266], [-0.792, -2.273, -0.444], [0.459, 1.776, 1.868], [-1.244, 2.923, 1.121], [1.543, -2.238, -1.282], [-2.221, 2.796, 0.674], [-0.154, 2.909, 0.195], [-1.168, 3.669, 1.902], [1.326, -3.272, -1.542], [1.823, -1.691, -2.18], [1.606, 0.394, -0.497], [2.406, -2.205, -0.62], [1.593, 1.37, -0.206]]}

Bonds of each atom but hydrogen, with their lengths:
C1: C2 1.482, C3 1.517, N18 1.278
C2: C1 1.482, C9 1.340, C12 1.499
C3: C1 1.517, H6 1.093, C7 1.498, H8 1.092
C7: C3 1.498, H10 1.084, C11 1.461, O14 1.434
C9: C2 1.340, H4 1.080, H5 1.080
C11: C7 1.461, H13 1.082, O14 1.430, H15 1.083
C12: C2 1.499, H16 1.088, H17 1.088, H19 1.088
O14: C7 1.434, C11 1.430
N18: C1 1.278, H20 1.019

Double bonds: C1=N18, C2=C9

SMILES: C=C(C)C(=N)C[C@@H]1CO1

Atoms in the order of the SMILES: C9, C2, C12, C1, N18, C3, C7, C11, O14

---

{"atoms": ["H", "H", "C", "C", "H", "C", "C", "H", "H", "C", "C", "C", "C", "C", "H", "H", "H", "H", "C", "C", "H", "H", "H", "C", "C"],
 "positions": [[1.364, -1.646, -1.446], [3.345, 1.416, 3.602], [-3.456, -1.73, -3.903], [2.413, 1.185, 3.106], [-3.106, -2.541, -4.538], [1.202, 0.353, -0.399], [0.027, 0.6, 1.814], [-3.866, -0.948, -4.54], [1.236, 1.332, 4.895], [0.035, 0.843, 3.182], [1.231, 1.138, 3.832], [0.676, -1.062, -0.835], [1.211, 0.642, 1.074], [2.401, 0.939, 1.735], [3.325, 0.978, 1.173], [-0.295, 1.909, -1.4], [-4.258, -2.113, -3.273], [-0.906, 0.377, 1.31], [-2.365, -1.211, -3.085], [-0.399, -0.311, -1.596], [2.181, 0.581, -0.824], [0.315, -1.668, -0.005], [-0.89, 0.807, 3.74], [0.045, 0.901, -1.212], [-1.464, -0.772, -2.407]]}

Bonds of each atom but hydrogen, with their lengths:
C3: H5 1.088, H8 1.089, H17 1.089, C19 1.459
C4: H2 1.081, C11 1.388, C14 1.393
C6: C12 1.571, C13 1.501, H21 1.091, C24 1.517
C7: C10 1.389, C13 1.397, H18 1.084
C10: C7 1.389, C11 1.393, H23 1.081
C11: C4 1.388, H9 1.081, C10 1.393
C12: H1 1.090, C6 1.571, C20 1.516, H22 1.089
C13: C6 1.501, C7 1.397, C14 1.393
C14: C4 1.393, C13 1.393, H15 1.082
C19: C3 1.459, C25 1.210
C20: C12 1.516, C24 1.347, C25 1.416
C24: C6 1.517, H16 1.080, C20 1.347
C25: C19 1.210, C20 1.416

Double bond: C20=C24
Triple bond: C19#C25
Aromatic bonds: C4:C11, C4:C14, C7:C10, C7:C13, C10:C11, C13:C14

SMILES: CC#CC1=C[C@@H](c2ccccc2)C1

Atoms in the order of the SMILES: C3, C19, C25, C20, C24, C6, C13, C7, C10, C11, C4, C14, C12

---

{"atoms": ["H", "Br", "C", "C", "H", "H", "H", "C", "H", "C", "H", "C", "H", "H", "Cl", "S", "H", "H"],
 "positions": [[3.143, 0.41, -1.789], [0.885, -1.35, -2.101], [2.268, 0.995, -1.527], [-1.889, -1.536, 2.25], [-1.671, -1.922, 3.242], [-2.822, -0.977, 2.284], [-1.979, -2.368, 1.555], [-0.079, 0.868, -0.573], [-0.498, 1.231, -1.514], [1.215, 0.134, -0.863], [-1.372, -0.855, -0.424], [-1.126, 0.038, 0.152], [1.876, 1.488, -2.411], [1.615, -0.339, 0.029], [2.818, 2.271, -0.4], [-0.522, -0.464, 1.781], [-2.034, 0.628, 0.279], [0.173, 1.743, 0.03]]}

Bonds of each atom but hydrogen, with their lengths:
Br2: C10 1.961
C3: H1 1.085, C10 1.514, H13 1.085, Cl15 1.789
C4: H5 1.087, H6 1.088, H7 1.088, S16 1.799
C8: H9 1.092, C10 1.516, C12 1.520, H18 1.092
C10: Br2 1.961, C3 1.514, C8 1.516, H14 1.086
C12: C8 1.520, H11 1.091, S16 1.808, H17 1.090
Cl15: C3 1.789
S16: C4 1.799, C12 1.808

SMILES: CSCC[C@@H](Br)CCl

Atoms in the order of the SMILES: C4, S16, C12, C8, C10, Br2, C3, Cl15

---

{"atoms": ["C", "C", "C", "O", "H", "H", "Br", "C", "H", "H", "H", "H", "H", "H", "C", "C", "N", "O", "H", "H", "O"],
 "positions": [[0.301, 2.283, -0.52], [0.354, -2.702, -1.302], [1.295, 1.667, 0.423], [-0.824, -2.169, -0.701], [-0.207, 0.814, 1.698], [0.834, -1.954, -1.929], [-2.108, -1.373, 2.523], [0.705, 0.496, 1.188], [2.173, 1.359, -0.143], [0.017, -3.545, -1.896], [-2.763, -1.1, 0.147], [1.416, 0.19, 1.956], [1.058, -3.022, -0.537], [0.191, 3.431, -1.986], [-1.937, -0.682, 0.71], [-0.632, -1.115, 0.115], [0.523, -0.626, 0.29], [-0.896, 2.147, -0.468], [1.612, 2.456, 1.109], [-2.011, 0.396, 0.77], [0.899, 3.053, -1.448]]}

Bonds of each atom but hydrogen, with their lengths:
C1: C3 1.502, O18 1.206, O21 1.346
C2: O4 1.426, H6 1.088, H10 1.085, H13 1.088
C3: C1 1.502, C8 1.518, H9 1.089, H19 1.093
O4: C2 1.426, C16 1.347
Br7: C15 1.948
C8: C3 1.518, H5 1.092, H12 1.090, N17 1.449
C15: Br7 1.948, H11 1.083, C16 1.498, H20 1.082
C16: O4 1.347, C15 1.498, N17 1.266
N17: C8 1.449, C16 1.266
O18: C1 1.206
O21: C1 1.346, H14 0.966

Double bonds: C1=O18, C16=N17

SMILES: CO/C(CBr)=N/CCC(=O)O

Atoms in the order of the SMILES: C2, O4, C16, C15, Br7, N17, C8, C3, C1, O18, O21

---

{"atoms": ["C", "H", "Cl", "C", "N", "O", "C", "H", "O"],
 "positions": [[0.27, -0.788, 0.869], [1.803, -0.909, -1.061], [-0.814, -2.184, 0.981], [1.027, -0.552, -0.412], [-0.797, 1.315, -0.581], [-1.746, 1.598, 0.134], [0.039, 0.237, -0.138], [0.7, -0.572, 1.837], [-0.484, 1.856, -1.63]]}

Bonds of each atom but hydrogen, with their lengths:
C1: Cl3 1.771, C4 1.507, C7 1.455, H8 1.081
Cl3: C1 1.771
C4: C1 1.507, H2 1.073, C7 1.294
N5: O6 1.221, C7 1.434, O9 1.221
O6: N5 1.221
C7: C1 1.455, C4 1.294, N5 1.434
O9: N5 1.221

Double bonds: C4=C7, N5=O9

SMILES: O=[N+]([O-])C1=C[C@@H]1Cl

Atoms in the order of the SMILES: O9, N5, O6, C7, C4, C1, Cl3

---

{"atoms": ["C", "H", "H", "C", "H", "C", "N", "H", "H", "C", "Cl", "C", "C", "C", "H", "H", "H", "C"],
 "positions": [[1.67, 1.52, 0.769], [2.476, 1.823, 1.421], [0.365, 2.169, -2.288], [-0.403, 0.728, -0.901], [-2.26, -0.628, 0.611], [0.78, 0.533, 1.181], [-1.858, -2.639, -0.845], [0.899, 0.069, 2.152], [2.212, 2.881, -0.8], [-1.231, -0.942, 0.782], [0.494, -3.02, 0.357], [-1.035, -2.206, -0.001], [1.522, 2.112, -0.479], [0.484, 1.713, -1.315], [-1.208, 0.413, -1.553], [-1.1, -1.161, 1.841], [-1.542, -3.498, -1.287], [-0.264, 0.133, 0.353]]}

Bonds of each atom but hydrogen, with their lengths:
C1: H2 1.080, C6 1.391, C13 1.389
C4: C14 1.389, H15 1.083, C18 1.395
C6: C1 1.391, H8 1.083, C18 1.391
N7: C12 1.256, H17 1.016
C10: H5 1.089, C12 1.500, H16 1.089, C18 1.508
Cl11: C12 1.769
C12: N7 1.256, C10 1.500, Cl11 1.769
C13: C1 1.389, H9 1.082, C14 1.391
C14: H3 1.081, C4 1.389, C13 1.391
C18: C4 1.395, C6 1.391, C10 1.508

Double bond: N7=C12
Aromatic bonds: C1:C6, C1:C13, C4:C14, C4:C18, C6:C18, C13:C14

SMILES: N=C(Cl)Cc1ccccc1

Atoms in the order of the SMILES: N7, C12, Cl11, C10, C18, C4, C14, C13, C1, C6

---

{"atoms": ["H", "H", "H", "H", "C", "H", "H", "H", "C", "C", "C", "H", "H", "C", "H", "H", "C", "C", "N", "H", "H", "N", "H", "H", "C", "H"],
 "positions": [[-1.848, -2.53, 1.827], [-1.491, -1.581, 3.285], [-0.178, -2.048, 2.201], [3.62, 0.339, -2.256], [-2.75, -0.03, 1.595], [0.794, 2.556, -1.779], [3.394, 0.124, -0.506], [1.073, -1.841, 0.068], [-0.742, 0.687, -0.638], [2.934, -0.021, -1.492], [0.463, -0.978, -0.15], [-0.818, 1.563, 0.004], [-1.706, -1.305, -0.394], [-1.216, -1.727, 2.242], [2.405, 2.416, -2.486], [-3.023, 0.145, 2.635], [1.781, 2.12, -1.645], [-0.987, -0.649, 0.129], [-1.372, -0.479, 1.519], [-1.335, 0.828, -1.543], [-2.867, 0.902, 1.045], [1.672, 0.676, -1.611], [-3.451, -0.768, 1.173], [2.771, -1.086, -1.643], [0.655, 0.16, -0.85], [2.22, 2.527, -0.725]]}

Bonds of each atom but hydrogen, with their lengths:
C5: H16 1.089, N19 1.451, H21 1.088, H23 1.102
C9: H12 1.089, C18 1.560, H20 1.091, C25 1.508
C10: H4 1.088, H7 1.098, N22 1.447, H24 1.088
C11: H8 1.079, C18 1.513, C25 1.350
C14: H1 1.103, H2 1.088, H3 1.087, N19 1.451
C17: H6 1.087, H15 1.088, N22 1.449, H26 1.098
C18: C9 1.560, C11 1.513, H13 1.105, N19 1.452
N19: C5 1.451, C14 1.451, C18 1.452
N22: C10 1.447, C17 1.449, C25 1.371
C25: C9 1.508, C11 1.350, N22 1.371

Double bond: C11=C25

SMILES: CN(C)C1=C[C@@H](N(C)C)C1

Atoms in the order of the SMILES: C10, N22, C17, C25, C11, C18, N19, C14, C5, C9

---

{"atoms": ["O", "C", "H", "O", "H", "C", "C", "O", "N", "O", "O", "N"],
 "positions": [[-1.464, 0.233, -1.578], [0.907, -1.059, 0.798], [1.815, -0.691, 0.319], [-1.864, 2.246, -2.369], [0.769, -2.092, 0.481], [1.05, -0.994, 2.247], [-0.254, -0.221, 0.312], [0.147, 1.866, -1.604], [-0.981, 1.624, -1.882], [-0.394, -0.498, -1.039], [-0.917, 0.55, 0.918], [1.185, -0.964, 3.394]]}

Bonds of each atom but hydrogen, with their lengths:
O1: N9 1.504, O10 1.403
C2: H3 1.091, H5 1.089, C6 1.457, C7 1.512
O4: N9 1.185
C6: C2 1.457, N12 1.155
C7: C2 1.512, O10 1.386, O11 1.184
O8: N9 1.187
N9: O1 1.504, O4 1.185, O8 1.187
O10: O1 1.403, C7 1.386
O11: C7 1.184
N12: C6 1.155

Double bonds: O4=N9, C7=O11
Triple bond: C6#N12

SMILES: N#CCC(=O)OO[N+](=O)[O-]

Atoms in the order of the SMILES: N12, C6, C2, C7, O11, O10, O1, N9, O4, O8